Geometry and vibrations, calculated (gas phase, Å, at the energy minimum)

**NC(=O)c1cnc(B(O)OC(F)(F)F)c(OC(F)(F)F)c1, C8H5BF6N2O4**

Vibrational wavenumbers, cm⁻¹: 20, 25, 36, 47, 56, 71, 85, 94, 98, 158, 186, 193, 211, 263, 280, 320, 336, 372, 416, 422, 437, 452, 478, 507, 527, 547, 568, 584, 617, 626, 635, 646, 661, 676, 722, 735, 744, 770, 784, 791, 880, 903, 938, 952, 999, 1068, 1099, 1122, 1167, 1221, 1223, 1243, 1245, 1254, 1263, 1289, 1305, 1325, 1378, 1396, 1431, 1476, 1508, 1604, 1631, 1647, 1767, 3181, 3236, 3602, 3722, 3736
Zero-point energy: 97.2 kcal/mol
Entropy at 298.15 K (vibrations below 60 cm^-1 counted as 60): 597.7 J/(mol K)
Rotational constants (GHz): 0.445, 0.185, 0.137

26
NC(=O)c1cnc(B(O)OC(F)(F)F)c(OC(F)(F)F)c1
F 1.53 -0.91 3.62
F 0.40 3.48 3.71
B -0.50 2.19 0.60
H -0.17 -1.80 -4.18
N -0.27 -2.68 -3.72
C -0.32 0.78 -0.09
C -0.15 3.59 2.51
O -0.03 2.41 1.88
N -0.82 0.77 -1.34
C -0.74 -0.34 -2.07
O -1.10 3.16 -0.10
C 0.25 -0.37 0.46
F 0.48 4.57 1.86
C -0.08 -2.79 -2.37
H -1.34 2.80 -0.97
F 0.33 -2.31 2.50
C 1.21 -1.31 2.41
H -1.19 -0.29 -3.05
F 2.31 -1.80 1.82
H -0.11 -3.51 -4.26
O 0.71 -0.24 1.75
C -0.17 -1.52 -1.59
F -1.42 3.95 2.67
H 0.75 -2.46 0.08
C 0.33 -1.54 -0.29
O 0.12 -3.85 -1.82

**Cc1c[nH]cc1Oc1[nH]nnc1S(C)(=O)=O, C8H10N4O3S**

Vibrational wavenumbers, cm⁻¹: 15, 29, 62, 73, 120, 130, 146, 208, 215, 238, 260, 293, 311, 328, 364, 396, 435, 460, 465, 515, 568, 582, 618, 637, 663, 686, 709, 726, 759, 781, 792, 808, 905, 978, 980, 1004, 1005, 1067, 1068, 1082, 1122, 1164, 1199, 1219, 1235, 1270, 1290, 1349, 1357, 1370, 1389, 1418, 1426, 1452, 1460, 1482, 1489, 1494, 1509, 1578, 1629, 1640, 3035, 3068, 3099, 3126, 3173, 3194, 3270, 3293, 3654, 3703
Zero-point energy: 121.0 kcal/mol
Entropy at 298.15 K (vibrations below 60 cm^-1 counted as 60): 512.9 J/(mol K)
Rotational constants (GHz): 0.729, 0.478, 0.370

26
Cc1c[nH]cc1Oc1[nH]nnc1S(C)(=O)=O
H 1.91 -2.86 0.52
C -0.29 -0.60 -2.54
H 1.31 -1.36 1.23
S -1.53 0.55 0.88
H 2.82 2.48 -0.01
N 1.54 2.73 1.57
N 1.94 2.22 0.39
H -1.32 -2.36 -3.05
C 0.62 -0.39 -1.55
H -0.73 0.08 -3.25
C 0.05 -2.53 -1.45
O -2.19 0.71 -0.38
N 0.38 2.22 1.83
H -2.49 2.52 1.74
H -3.37 1.02 2.17
N -0.63 -1.92 -2.47
O 1.26 0.82 -1.31
H 2.72 -1.33 0.18
C 0.86 -1.60 -0.84
C 1.75 -1.80 0.34
C 0.01 1.38 0.82
C -2.39 1.50 2.09
H -1.86 1.45 3.03
C 1.02 1.38 -0.12
O -1.33 -0.77 1.41
H -0.10 -3.57 -1.23

**C=C[C@@H]([SiH3])O/C=C/c1ccncc1, C10H13NOSi**

Vibrational wavenumbers, cm⁻¹: 27, 41, 77, 93, 108, 149, 165, 177, 217, 265, 271, 339, 385, 406, 483, 530, 545, 584, 636, 645, 676, 682, 750, 804, 840, 854, 877, 902, 919, 936, 940, 955, 958, 963, 979, 992, 1002, 1008, 1014, 1090, 1106, 1110, 1178, 1214, 1242, 1256, 1275, 1316, 1330, 1344, 1362, 1372, 1446, 1448, 1532, 1596, 1646, 1683, 1694, 2256, 2268, 2280, 3005, 3150, 3162, 3170, 3171, 3190, 3194, 3196, 3204, 3252
Zero-point energy: 127.1 kcal/mol
Entropy at 298.15 K (vibrations below 60 cm^-1 counted as 60): 485.7 J/(mol K)
Rotational constants (GHz): 1.938, 0.275, 0.257

26
C=C[C@@H]([SiH3])O/C=C/c1ccncc1
O 1.26 -1.49 -0.05
C -1.21 -2.62 -0.92
C 0.84 2.76 -0.79
H 2.67 -3.14 2.19
C -0.89 -2.58 0.38
C 0.43 -2.13 0.92
N -0.63 4.66 -1.00
H 1.77 -4.47 0.38
C -1.60 3.90 -0.49
H 1.85 2.38 -0.91
H 0.62 -4.36 2.50
C -0.01 0.56 0.09
H 1.76 0.19 -1.02
C -0.18 1.96 -0.28
H -1.60 -2.93 1.12
H 0.27 -1.45 1.76
H -2.56 4.37 -0.37
C 1.01 -0.20 -0.34
H -2.26 2.01 0.28
H -2.17 -2.98 -1.24
C 0.57 4.08 -1.14
Si 1.44 -3.62 1.54
C -1.43 2.57 -0.12
H -0.79 0.12 0.70
H -0.51 -2.28 -1.67
H 1.35 4.70 -1.54

**C=C[C@@H]([SiH3])O/C=C\c1ccncc1, C10H13NOSi**

Vibrational wavenumbers, cm⁻¹: 18, 31, 64, 82, 106, 146, 180, 185, 218, 284, 293, 344, 388, 408, 500, 532, 579, 587, 629, 655, 677, 745, 754, 767, 828, 845, 848, 884, 929, 936, 942, 950, 960, 962, 981, 1005, 1007, 1014, 1020, 1087, 1094, 1113, 1150, 1204, 1223, 1246, 1263, 1300, 1316, 1344, 1366, 1440, 1450, 1453, 1531, 1592, 1644, 1682, 1702, 2258, 2270, 2278, 2992, 3151, 3162, 3162, 3169, 3171, 3189, 3192, 3241, 3251
Zero-point energy: 127.2 kcal/mol
Entropy at 298.15 K (vibrations below 60 cm^-1 counted as 60): 485.5 J/(mol K)
Rotational constants (GHz): 1.396, 0.337, 0.305

26
C=C[C@@H]([SiH3])O/C=C\c1ccncc1
H -2.30 -1.66 2.95
C -2.31 -0.68 2.48
C 1.76 -0.89 -2.45
H 2.58 -1.13 -3.11
H 0.30 -1.72 -3.71
O 1.05 -0.05 -0.27
H 2.97 -0.69 -0.71
H -4.07 -0.03 3.52
H -0.66 1.30 0.30
H -0.37 -2.27 1.73
C 2.14 -0.16 -1.20
Si 2.67 1.62 -1.57
C -1.39 0.95 1.02
N -3.38 1.46 2.29
C -3.30 0.24 2.81
H -0.33 -0.99 -2.13
C -1.31 -0.33 1.56
C -0.28 -1.31 1.24
H 3.19 2.25 -0.34
H 1.45 -2.01 0.25
H 1.50 2.35 -2.07
C 0.76 -1.19 0.41
C 0.51 -1.22 -2.78
H -2.50 2.79 0.99
C -2.43 1.79 1.41
H 3.73 1.58 -2.59

**CC[P@@](C)[C@@H]1CCCC[C@@H](C)[C@@H]1Sc1nn[nH]c1F, C13H23FN3PS**

Vibrational wavenumbers, cm⁻¹: 20, 43, 51, 58, 73, 84, 104, 110, 152, 153, 180, 204, 209, 215, 244, 249, 258, 270, 274, 309, 321, 340, 354, 360, 382, 428, 439, 468, 510, 540, 546, 602, 664, 682, 706, 709, 721, 732, 752, 772, 806, 832, 872, 874, 889, 909, 927, 958, 989, 993, 999, 1012, 1028, 1042, 1050, 1056, 1083, 1100, 1123, 1144, 1158, 1178, 1184, 1210, 1213, 1238, 1251, 1262, 1268, 1274, 1290, 1311, 1317, 1322, 1332, 1342, 1377, 1382, 1388, 1392, 1395, 1405, 1412, 1413, 1466, 1473, 1479, 1489, 1491, 1500, 1501, 1503, 1503, 1507, 1510, 1511, 1659, 2982, 2993, 3012, 3013, 3014, 3020, 3023, 3029, 3033, 3036, 3061, 3063, 3065, 3068, 3073, 3090, 3103, 3109, 3111, 3116, 3121, 3131, 3662
Zero-point energy: 222.7 kcal/mol
Entropy at 298.15 K (vibrations below 60 cm^-1 counted as 60): 621.2 J/(mol K)
Rotational constants (GHz): 0.443, 0.254, 0.208

42
CC[P@@](C)[C@@H]1CCCC[C@@H](C)[C@@H]1Sc1nn[nH]c1F
C 0.42 0.71 0.71
C -1.24 -1.44 -2.49
C -0.31 2.43 -2.13
C -0.71 3.03 0.36
H 0.67 3.95 -0.98
C 2.56 -2.54 0.84
H -1.01 4.29 -1.34
C -0.33 3.50 -1.04
C 2.04 -1.43 1.44
H 1.53 1.47 -1.51
H 2.40 -4.56 1.48
H 1.33 2.66 0.80
H -1.98 -3.81 -0.92
H -0.77 -1.94 1.19
N 1.38 -1.86 2.56
H -2.14 -3.97 0.83
C 0.51 1.19 -1.80
C 0.37 2.21 1.08
H -2.17 -0.93 -2.24
N 1.46 -3.15 2.65
H 0.07 2.88 -3.05
H -0.14 0.16 1.47
H -0.78 2.02 2.90
P -0.06 -1.46 -1.08
H -0.56 -4.17 0.06
H -1.66 2.48 0.35
H -2.15 -1.54 0.18
C -1.22 -2.11 0.21
H -1.34 2.12 -2.34
S 2.18 0.24 0.96
C 0.22 2.34 2.60
C -0.13 0.36 -0.67
H -0.79 -0.96 -3.36
H 0.95 1.72 3.12
H 0.36 3.37 2.91
H -1.20 0.60 -0.64
H -1.47 -2.47 -2.78
H 0.62 0.59 -2.70
N 2.20 -3.58 1.60
C -1.49 -3.60 0.03
F 3.28 -2.71 -0.24
H -0.89 3.92 0.97

**CC[P@@](C)[C@H]1CCCC[C@@H](C)[C@@H]1Sc1nn[nH]c1F, C13H23FN3PS**

Vibrational wavenumbers, cm⁻¹: 7, 34, 38, 64, 70, 82, 99, 108, 147, 158, 192, 203, 223, 229, 244, 260, 260, 288, 302, 310, 317, 334, 352, 367, 398, 416, 449, 481, 511, 536, 542, 608, 665, 688, 700, 705, 719, 730, 750, 772, 790, 817, 854, 867, 884, 897, 907, 960, 988, 991, 999, 1008, 1028, 1043, 1050, 1057, 1086, 1104, 1111, 1146, 1163, 1175, 1180, 1201, 1214, 1238, 1260, 1264, 1269, 1274, 1284, 1300, 1318, 1325, 1339, 1351, 1375, 1378, 1380, 1394, 1400, 1413, 1414, 1416, 1459, 1470, 1475, 1487, 1492, 1498, 1502, 1504, 1507, 1510, 1514, 1514, 1649, 2991, 3014, 3018, 3022, 3027, 3031, 3034, 3038, 3038, 3051, 3059, 3061, 3068, 3077, 3080, 3088, 3098, 3110, 3115, 3120, 3128, 3151, 3661
Zero-point energy: 222.9 kcal/mol
Entropy at 298.15 K (vibrations below 60 cm^-1 counted as 60): 619.7 J/(mol K)
Rotational constants (GHz): 0.459, 0.220, 0.187

42
CC[P@@](C)[C@H]1CCCC[C@@H](C)[C@@H]1Sc1nn[nH]c1F
H -2.60 -0.97 1.71
S -2.10 0.84 -1.04
H 1.63 -0.73 -3.15
N -1.29 2.76 0.79
H -0.74 1.86 -3.20
C 0.00 1.08 -3.27
C -0.02 -0.22 0.48
H -0.19 -2.92 4.69
C 2.48 -0.84 0.22
N -1.32 4.58 -0.33
H 2.98 -1.90 -1.58
H 1.63 1.14 0.40
C -0.51 -3.00 3.65
C 1.80 -0.24 -2.19
H -1.60 -3.09 3.65
H -2.65 -2.75 1.60
C -0.05 -1.79 2.84
H 1.30 -2.03 -1.12
H 0.90 1.58 -1.41
H -0.62 0.45 1.10
H -0.73 -0.97 -1.46
H 1.56 0.21 1.86
H -0.46 0.22 -3.76
H 3.46 -0.35 0.22
C -0.46 -0.01 -1.00
H -0.10 -3.92 3.24
H -0.50 -0.87 3.23
H 0.82 1.43 -3.91
H 1.03 -1.69 2.93
C 1.44 0.13 0.78
C -2.27 -1.84 1.14
C -1.66 2.44 -0.49
N -1.07 4.04 0.89
C 0.57 0.67 -1.91
H -2.70 -1.78 0.14
H -1.24 5.57 -0.48
P -0.44 -1.95 1.05
F -1.97 3.89 -2.44
C 2.14 -1.33 -1.18
H 2.56 -1.71 0.87
C -1.68 3.61 -1.19
H 2.67 0.41 -2.34